## Computed vibrations (isolated molecules, harmonic)

### C=C(C)CC[C@@H](Br)C(F)(F)F, C7H10BrF3

Vibrational wavenumbers, cm⁻¹: 31, 41, 61, 82, 148, 166, 186, 206, 311, 315, 347, 398, 415, 436, 530, 552, 569, 678, 690, 731, 787, 861, 911, 925, 944, 992, 1028, 1058, 1074, 1112, 1144, 1178, 1202, 1237, 1292, 1309, 1319, 1353, 1376, 1411, 1418, 1453, 1480, 1491, 1498, 1505, 1704, 3028, 3040, 3056, 3087, 3099, 3108, 3120, 3129, 3142, 3231
Zero-point energy: 101.5 kcal/mol
Entropy at 298.15 K (vibrations below 60 cm^-1 counted as 60): 465.2 J/(mol K)
Rotational constants (GHz): 0.943, 0.597, 0.434

### C=C(C)CC[C@@H](Br)C(F)F, C7H11BrF2

Vibrational wavenumbers, cm⁻¹: 32, 42, 81, 82, 144, 185, 186, 214, 319, 323, 380, 397, 429, 530, 561, 655, 706, 746, 786, 860, 922, 932, 975, 994, 1039, 1059, 1075, 1087, 1121, 1167, 1194, 1228, 1274, 1308, 1336, 1369, 1387, 1406, 1418, 1426, 1453, 1479, 1490, 1498, 1506, 1704, 3028, 3037, 3052, 3087, 3095, 3105, 3116, 3121, 3128, 3140, 3230
Zero-point energy: 106.7 kcal/mol
Entropy at 298.15 K (vibrations below 60 cm^-1 counted as 60): 452.7 J/(mol K)
Rotational constants (GHz): 1.035, 0.686, 0.474

### C=C(C)CC[C@@H](Br)C1CC1, C9H15Br

Vibrational wavenumbers, cm⁻¹: 33, 44, 70, 91, 147, 155, 191, 240, 294, 329, 394, 402, 424, 445, 556, 620, 726, 777, 781, 833, 854, 896, 921, 934, 941, 978, 992, 1030, 1050, 1056, 1072, 1077, 1117, 1134, 1161, 1180, 1200, 1224, 1231, 1268, 1306, 1326, 1364, 1390, 1415, 1436, 1452, 1474, 1476, 1488, 1496, 1504, 1517, 1705, 3024, 3028, 3035, 3077, 3083, 3092, 3101, 3127, 3140, 3140, 3149, 3167, 3229, 3230, 3244
Zero-point energy: 137.4 kcal/mol
Entropy at 298.15 K (vibrations below 60 cm^-1 counted as 60): 456.4 J/(mol K)
Rotational constants (GHz): 1.043, 0.694, 0.489

### C=C(C)CC[C@@H](Br)Cc1ccccc1, C13H17Br

Vibrational wavenumbers, cm⁻¹: 21, 33, 47, 62, 67, 106, 149, 189, 198, 244, 287, 346, 357, 395, 411, 418, 439, 509, 542, 568, 628, 652, 713, 725, 765, 780, 826, 846, 861, 904, 918, 932, 949, 989, 993, 1006, 1019, 1029, 1048, 1051, 1057, 1074, 1106, 1127, 1172, 1175, 1184, 1200, 1223, 1235, 1290, 1309, 1329, 1338, 1349, 1364, 1372, 1407, 1417, 1451, 1476, 1487, 1487, 1493, 1497, 1505, 1532, 1632, 1653, 1704, 3022, 3029, 3038, 3051, 3078, 3082, 3094, 3097, 3110, 3124, 3140, 3166, 3171, 3187, 3196, 3208, 3229
Zero-point energy: 166.8 kcal/mol
Entropy at 298.15 K (vibrations below 60 cm^-1 counted as 60): 515.0 J/(mol K)
Rotational constants (GHz): 0.691, 0.327, 0.256

### C=C[C@@H](Br)CC[C@@H]1CO1, C7H11BrO

Vibrational wavenumbers, cm⁻¹: 36, 69, 80, 102, 182, 232, 251, 309, 355, 397, 410, 528, 587, 701, 769, 838, 880, 924, 944, 949, 974, 1014, 1030, 1091, 1107, 1122, 1159, 1165, 1181, 1207, 1251, 1264, 1293, 1320, 1329, 1360, 1400, 1458, 1464, 1477, 1484, 1535, 1688, 3020, 3044, 3081, 3096, 3112, 3120, 3135, 3147, 3160, 3208, 3242
Zero-point energy: 104.8 kcal/mol
Entropy at 298.15 K (vibrations below 60 cm^-1 counted as 60): 425.6 J/(mol K)
Rotational constants (GHz): 1.436, 0.722, 0.582

### C=C[C@@H](Br)CCC=O, C6H9BrO

Vibrational wavenumbers, cm⁻¹: 41, 82, 103, 127, 178, 199, 253, 297, 390, 420, 582, 663, 692, 732, 873, 915, 945, 955, 1012, 1035, 1085, 1114, 1162, 1183, 1242, 1274, 1314, 1326, 1350, 1411, 1420, 1461, 1466, 1482, 1688, 1781, 2931, 3024, 3047, 3065, 3092, 3108, 3147, 3167, 3243
Zero-point energy: 85.9 kcal/mol
Entropy at 298.15 K (vibrations below 60 cm^-1 counted as 60): 412.6 J/(mol K)
Rotational constants (GHz): 1.791, 0.756, 0.563